## Reaction enthalpies from bond strengths, computed (isolated molecules, 298.15 K, bond dissociation enthalpies in kcal/mol, from a machine-learned potential, ±0.6 kcal/mol)

O=Cc1cccc(C=CCBr)c1 + water, O -> formic acid, O=CO + BrCC=Cc1ccccc1
Broken: C-C in O=Cc1cccc(C=CCBr)c1 98.9, O-H in water, O 118.6
Formed: C-O in formic acid, O=CO 109.2, C-H in BrCC=Cc1ccccc1 112.7
ΔH = 217.5 - 221.9 = -4.4 kcal/mol